# Electron affinities of radicals, computed (gas phase, 298.15 K, ±0.02 eV)

radical: anion; electron affinity (eV)
O=C[C]1C=CNC=C1: O=C[C-]1C=CNC=C1; 0.956
O=CC1C=C[N]C=C1: O=CC1C=C[N-]C=C1; 1.871
COCCC([O])([SiH3])C#N: COCCC([O-])([SiH3])C#N; 2.776